Enthalpies of isomers (computed, gas phase, 298.15 K)

**C13H12ClN (±1 kJ/mol)**

isomer: enthalpy above the lowest of these (kJ/mol)
N#Cc1ccc([C@@H]2C=CCC[C@@H]2Cl)cc1: 5
N#Cc1ccc([C@@H]2C=CCC[C@H]2Cl)cc1: 0

**C16H26FN3O3S (±4 kJ/mol)**

CO[C@@H]([C@@H](c1cnnnc1)C(C)(C)C)[C@@]1(OC)CCSCO[C@H]1F: 262
CC[C@@H]1CC[C@@H](OCc2cnc(SCNC)c(O)c2)[C@@H](F)[C@H](O)N1: 0

**C17H17N3S2 (±1.3 kJ/mol)**

c1cc(/N=N/[C@@H]2CCN[C@H]3C[C@@H]32)c2ccc3c(c2c1)SCS3: 130
c1cc(/N=N/[C@@H]2CCN[C@H]3C[C@H]32)c2ccc3c(c2c1)SCS3: 3
c1cc(/N=N/[C@@H]2CCN[C@@H]3C[C@H]23)c2ccc3c(c2c1)SCS3: 0

**C7H15FS (±1.7 kJ/mol)**

CC(C)(C)CSCCF: 8
CS[C@@H](F)CC(C)(C)C: 0

**C13H18ClN7O2S (±1.4 kJ/mol)**

Cc1nnc([C@@H](NC(=O)CC#N)NC(=O)N[C@H]2CCC[C@@H](Cl)N2)s1: 14
Cc1nnc([C@@H](NC(=O)CC#N)NC(=O)N[C@@H]2CCC[C@@H](Cl)N2)s1: 5
Cc1nnc([C@@H](NC(=O)CC#N)NC(=O)N[C@@H]2CCC[C@H](Cl)N2)s1: 4
Cc1nnc([C@@H](NC(=O)CC#N)NC(=O)N[C@H]2CCC[C@H](Cl)N2)s1: 0

**C14H23F3 (±1.1 kJ/mol)**

CC(C)(C)[C@@H]1C[C@@H]2[C@H](C(F)(F)F)CC[C@@]2(C)C1: 57
CC(C)(C)[C@@H]1C[C@@H]2[C@@H](C(F)(F)F)CC[C@@]2(C)C1: 40
CC(C)(C)[C@@H]1C[C@H]2[C@@H](C(F)(F)F)CC[C@@]2(C)C1: 8
CC(C)(C)[C@@H]1C[C@@H]2[C@@H](C(F)(F)F)CC[C@]2(C)C1: 0

**C17H23N3O2S (±1.4 kJ/mol)**

c1csc(CNc2ncc(CO[C@@]34CCCC[C@@H]3CCC4)o2)n1: 6
c1csc(CNc2ncc(CO[C@@]34CCCC[C@H]3CCC4)o2)n1: 0

**C16H24N2O2 (±1.3 kJ/mol)**

CCO[C@@H]1CCC[C@H](CC=O)[C@@H]1N(C)c1ccncc1: 30
CCO[C@@H]1CCC[C@@H](CC=O)[C@H]1N(C)c1ccncc1: 30
CCO[C@@H]1CCC[C@@H](CC=O)[C@@H]1N(C)c1ccncc1: 3
CCO[C@@H]1CCC[C@H](CC=O)[C@H]1N(C)c1ccncc1: 0